## Calculated bond dissociation enthalpy by substituent (isolated molecules, 298.15 K, machine-learned potential, ±2 kJ/mol)

| substituent | molecule | product | bond dissociation enthalpy (kJ/mol) |
| --- | --- | --- | --- |
| tert-butyl | C=Cc1ccnc(C(C)(C)C)c1 | C=Cc1c[c]nc(C(C)(C)C)c1 + [H] | 446.1 |
| vinyl | C=Cc1ccnc(C=C)c1 | C=Cc1c[c]nc(C=C)c1 + [H] | 447.2 |
| isopropyl | C=Cc1ccnc(C(C)C)c1 | C=Cc1c[c]nc(C(C)C)c1 + [H] | 447.3 |
| dimethylamino | C=Cc1ccnc(N(C)C)c1 | C=Cc1c[c]nc(N(C)C)c1 + [H] | 447.5 |
| phenyl | C=Cc1ccnc(-c2ccccc2)c1 | C=Cc1c[c]nc(-c2ccccc2)c1 + [H] | 447.7 |
| ethynyl | C#Cc1cc(C=C)ccn1 | C#Cc1cc(C=C)c[c]n1 + [H] | 449.7 |
| methoxycarbonyl | C=Cc1ccnc(C(=O)OC)c1 | C=Cc1c[c]nc(C(=O)OC)c1 + [H] | 449.9 |
| benzyl | C=Cc1ccnc(Cc2ccccc2)c1 | C=Cc1c[c]nc(Cc2ccccc2)c1 + [H] | 449.9 |
| amino | C=Cc1ccnc(N)c1 | C=Cc1c[c]nc(N)c1 + [H] | 451.1 |
| methylthio | C=Cc1ccnc(SC)c1 | C=Cc1c[c]nc(SC)c1 + [H] | 451.7 |
| acetamido | C=Cc1ccnc(NC(C)=O)c1 | C=Cc1c[c]nc(NC(C)=O)c1 + [H] | 452.2 |
| carbamoyl | C=Cc1ccnc(C(N)=O)c1 | C=Cc1c[c]nc(C(N)=O)c1 + [H] | 452.9 |
| cyano | C=Cc1ccnc(C#N)c1 | C=Cc1c[c]nc(C#N)c1 + [H] | 453.4 |
| acetoxy | C=Cc1ccnc(OC(C)=O)c1 | C=Cc1c[c]nc(OC(C)=O)c1 + [H] | 453.6 |
| chloro | C=Cc1ccnc(Cl)c1 | C=Cc1c[c]nc(Cl)c1 + [H] | 454.0 |
| bromo | C=Cc1ccnc(Br)c1 | C=Cc1c[c]nc(Br)c1 + [H] | 454.1 |
| methylsulfonyl | C=Cc1ccnc(S(C)(=O)=O)c1 | C=Cc1c[c]nc(S(C)(=O)=O)c1 + [H] | 454.7 |
| hydroxymethyl | C=Cc1ccnc(CO)c1 | C=Cc1c[c]nc(CO)c1 + [H] | 454.9 |
| fluoro | C=Cc1ccnc(F)c1 | C=Cc1c[c]nc(F)c1 + [H] | 455.3 |
| hydroxy | C=Cc1ccnc(O)c1 | C=Cc1c[c]nc(O)c1 + [H] | 455.4 |

| substituent | molecule | product | bond dissociation enthalpy (kJ/mol) |
| --- | --- | --- | --- |
| isopropenyl | C=C(C)C(CN)Cc1ccc(C)cc1 | C=C(C)[CH]Cc1ccc(C)cc1 + [CH2]N | 291.1 |
| amino | Cc1ccc(CC(N)CN)cc1 | Cc1ccc(C[CH]N)cc1 + [CH2]N | 320.1 |
| trimethylsilyl | Cc1ccc(CC(CN)[Si](C)(C)C)cc1 | Cc1ccc(C[CH][Si](C)(C)C)cc1 + [CH2]N | 325.8 |
| hydroxy | Cc1ccc(CC(O)CN)cc1 | Cc1ccc(C[CH]O)cc1 + [CH2]N | 341.4 |
| allyl | C=CCC(CN)Cc1ccc(C)cc1 | C=CC[CH]Cc1ccc(C)cc1 + [CH2]N | 342.0 |
| H | Cc1ccc(CCCN)cc1 | [CH2]Cc1ccc(C)cc1 + [CH2]N | 347.0 |
| propargyl | C#CCC(CN)Cc1ccc(C)cc1 | C#CC[CH]Cc1ccc(C)cc1 + [CH2]N | 348.4 |
| acetoxy | CC(=O)OC(CN)Cc1ccc(C)cc1 | CC(=O)O[CH]Cc1ccc(C)cc1 + [CH2]N | 351.7 |
| hydroxymethyl | Cc1ccc(CC(CN)CO)cc1 | Cc1ccc(C[CH]CO)cc1 + [CH2]N | 352.4 |
| fluoro | Cc1ccc(CC(F)CN)cc1 | Cc1ccc(C[CH]F)cc1 + [CH2]N | 357.6 |

| substituent | molecule | product | bond dissociation enthalpy (kJ/mol) |
| --- | --- | --- | --- |
| phenyl | CC(=O)NN1CCN(c2ccccc2)CC1 | CC(=O)NN1C[CH]N(c2ccccc2)CC1 + [H] | 382.1 |
| aminomethyl | CC(=O)NN1CCN(CN)CC1 | CC(=O)NN1C[CH]N(CN)CC1 + [H] | 387.1 |
| ethyl | CCN1CCN(NC(C)=O)CC1 | CCN1[CH]CN(NC(C)=O)CC1 + [H] | 389.0 |
| benzyl | CC(=O)NN1CCN(Cc2ccccc2)CC1 | CC(=O)NN1C[CH]N(Cc2ccccc2)CC1 + [H] | 390.0 |
| H | CC(=O)NN1CCNCC1 | CC(=O)NN1C[CH]NCC1 + [H] | 390.0 |
| vinyl | C=CN1CCN(NC(C)=O)CC1 | C=CN1[CH]CN(NC(C)=O)CC1 + [H] | 390.1 |
| cyclopropyl | CC(=O)NN1CCN(C2CC2)CC1 | CC(=O)NN1C[CH]N(C2CC2)CC1 + [H] | 391.1 |
| isopropyl | CC(=O)NN1CCN(C(C)C)CC1 | CC(=O)NN1C[CH]N(C(C)C)CC1 + [H] | 391.5 |
| tert-butyl | CC(=O)NN1CCN(C(C)(C)C)CC1 | CC(=O)NN1C[CH]N(C(C)(C)C)CC1 + [H] | 392.5 |
| nitro | CC(=O)NN1CCN([N+](=O)[O-])CC1 | CC(=O)NN1C[CH]N([N+](=O)[O-])CC1 + [H] | 393.6 |
| carbamoyl | CC(=O)NN1CCN(C(N)=O)CC1 | CC(=O)NN1C[CH]N(C(N)=O)CC1 + [H] | 394.4 |
| methoxycarbonyl | COC(=O)N1CCN(NC(C)=O)CC1 | COC(=O)N1[CH]CN(NC(C)=O)CC1 + [H] | 394.6 |
| acetamido | CC(=O)NN1CCN(NC(C)=O)CC1 | CC(=O)NN1[CH]CN(NC(C)=O)CC1 + [H] | 396.0 |
| mercapto | CC(=O)NN1CCN(S)CC1 | CC(=O)NN1C[CH]N(S)CC1 + [H] | 396.2 |
| formyl | CC(=O)NN1CCN(C=O)CC1 | CC(=O)NN1C[CH]N(C=O)CC1 + [H] | 398.6 |
| acetoxy | CC(=O)NN1CCN(OC(C)=O)CC1 | CC(=O)NN1C[CH]N(OC(C)=O)CC1 + [H] | 399.1 |
| methylsulfonyl | CC(=O)NN1CCN(S(C)(=O)=O)CC1 | CC(=O)NN1C[CH]N(S(C)(=O)=O)CC1 + [H] | 399.4 |
| cyano | CC(=O)NN1CCN(C#N)CC1 | CC(=O)NN1C[CH]N(C#N)CC1 + [H] | 401.3 |
| hydroxy | CC(=O)NN1CCN(O)CC1 | CC(=O)NN1C[CH]N(O)CC1 + [H] | 402.9 |
| fluoro | CC(=O)NN1CCN(F)CC1 | CC(=O)NN1C[CH]N(F)CC1 + [H] | 407.5 |